Calculated bond strengths (gas phase, 298.15 K, machine-learned potential, ±0.5 kcal/mol)

CC(=O)C1CC(C(C)(C)C)CO1

| bond | radicals formed | bond dissociation enthalpy (kcal/mol) |
| --- | --- | --- |
| C-C | methyl radical ([CH3]) + CC(C)(C)C1COC([C]=O)C1 | 84.9 |
| C-C | acetyl radical (C[C]=O) + CC(C)(C)C1C[CH]OC1 | 78.4 |
| C-C | CC(=O)C1C[CH]CO1 + tert-butyl radical (C[C](C)C) | 83.9 |
| C-C | C[C](C)C1COC(C(C)=O)C1 + methyl radical ([CH3]) | 86.4 |
| C-H | [CH2]C(=O)C1CC(C(C)(C)C)CO1 + hydrogen atom ([H]) | 95.6 |
| C-H | CC(=O)[C]1CC(C(C)(C)C)CO1 + hydrogen atom ([H]) | 79.6 |
| C-H | CC(=O)C1[CH]C(C(C)(C)C)CO1 + hydrogen atom ([H]) | 97.4 |
| C-H | CC(=O)C1C[C](C(C)(C)C)CO1 + hydrogen atom ([H]) | 95.9 |
| C-H | [CH2]C(C)(C)C1COC(C(C)=O)C1 + hydrogen atom ([H]) | 101.5 |
| C-H | CC(=O)C1CC(C(C)(C)C)[CH]O1 + hydrogen atom ([H]) | 93.3 |

CC(=O)C1CC(C)CO1

| bond | radicals formed | bond dissociation enthalpy (kcal/mol) |
| --- | --- | --- |
| C-C | methyl radical ([CH3]) + CC1COC([C]=O)C1 | 85.3 |
| C-C | acetyl radical (C[C]=O) + CC1C[CH]OC1 | 78.3 |
| C-C | CC(=O)C1C[CH]CO1 + methyl radical ([CH3]) | 88.4 |
| C-H | [CH2]C(=O)C1CC(C)CO1 + hydrogen atom ([H]) | 95.6 |
| C-H | CC(=O)[C]1CC(C)CO1 + hydrogen atom ([H]) | 80.0 |
| C-H | CC(=O)C1[CH]C(C)CO1 + hydrogen atom ([H]) | 98.6 |
| C-H | C[C]1COC(C(C)=O)C1 + hydrogen atom ([H]) | 96.7 |
| C-H | [CH2]C1COC(C(C)=O)C1 + hydrogen atom ([H]) | 101.5 |
| C-H | CC(=O)C1CC(C)[CH]O1 + hydrogen atom ([H]) | 94.1 |

CC(=O)C1CC(C=O)CO1

| bond | radicals formed | bond dissociation enthalpy (kcal/mol) |
| --- | --- | --- |
| C-C | methyl radical ([CH3]) + O=[C]C1CC(C=O)CO1 | 85.7 |
| C-C | acetyl radical (C[C]=O) + O=CC1C[CH]OC1 | 78.9 |
| C-C | CC(=O)C1C[CH]CO1 + formyl radical ([CH]=O) | 81.7 |
| C-H | [CH2]C(=O)C1CC(C=O)CO1 + hydrogen atom ([H]) | 96.2 |
| C-H | CC(=O)[C]1CC(C=O)CO1 + hydrogen atom ([H]) | 81.7 |
| C-H | CC(=O)C1[CH]C(C=O)CO1 + hydrogen atom ([H]) | 99.3 |
| C-H | CC(=O)C1C[C](C=O)CO1 + hydrogen atom ([H]) | 88.6 |
| C-H | CC(=O)C1CC([C]=O)CO1 + hydrogen atom ([H]) | 89.9 |
| C-H | CC(=O)C1CC(C=O)[CH]O1 + hydrogen atom ([H]) | 93.5 |

CC(=O)C1CC(CN)CO1

| bond | radicals formed | bond dissociation enthalpy (kcal/mol) |
| --- | --- | --- |
| C-C | methyl radical ([CH3]) + NCC1COC([C]=O)C1 | 84.7 |
| C-C | acetyl radical (C[C]=O) + NCC1C[CH]OC1 | 78.1 |
| C-C | CC(=O)C1C[CH]CO1 + [CH2]N | 80.8 |
| C-N | [CH2]C1COC(C(C)=O)C1 + amino radical ([NH2]) | 85.4 |
| C-H | [CH2]C(=O)C1CC(CN)CO1 + hydrogen atom ([H]) | 95.5 |
| C-H | CC(=O)[C]1CC(CN)CO1 + hydrogen atom ([H]) | 79.4 |
| C-H | CC(=O)C1[CH]C(CN)CO1 + hydrogen atom ([H]) | 98.3 |
| C-H | CC(=O)C1C[C](CN)CO1 + hydrogen atom ([H]) | 96.9 |
| C-H | CC(=O)C1CC([CH]N)CO1 + hydrogen atom ([H]) | 91.6 |
| N-H | CC(=O)C1CC(C[NH])CO1 + hydrogen atom ([H]) | 99.4 |
| C-H | CC(=O)C1CC(CN)[CH]O1 + hydrogen atom ([H]) | 94.0 |

CC(=O)C1CC(N(C)C)CO1

| bond | radicals formed | bond dissociation enthalpy (kcal/mol) |
| --- | --- | --- |
| C-C | methyl radical ([CH3]) + CN(C)C1COC([C]=O)C1 | 86.1 |
| C-C | acetyl radical (C[C]=O) + CN(C)C1C[CH]OC1 | 78.9 |
| C-N | CC(=O)C1C[CH]CO1 + C[N]C | 78.9 |
| C-N | C[N]C1COC(C(C)=O)C1 + methyl radical ([CH3]) | 77.7 |
| C-H | [CH2]C(=O)C1CC(N(C)C)CO1 + hydrogen atom ([H]) | 96.4 |
| C-H | CC(=O)[C]1CC(N(C)C)CO1 + hydrogen atom ([H]) | 80.7 |
| C-H | CC(=O)C1[CH]C(N(C)C)CO1 + hydrogen atom ([H]) | 99.1 |
| C-H | CC(=O)C1C[C](N(C)C)CO1 + hydrogen atom ([H]) | 91.9 |
| C-H | [CH2]N(C)C1COC(C(C)=O)C1 + hydrogen atom ([H]) | 94.0 |
| C-H | CC(=O)C1CC(N(C)C)[CH]O1 + hydrogen atom ([H]) | 93.5 |

CC(=O)C1CC(N)CO1

| bond | radicals formed | bond dissociation enthalpy (kcal/mol) |
| --- | --- | --- |
| C-C | methyl radical ([CH3]) + NC1COC([C]=O)C1 | 86.9 |
| C-C | acetyl radical (C[C]=O) + NC1C[CH]OC1 | 79.6 |
| C-N | CC(=O)C1C[CH]CO1 + amino radical ([NH2]) | 86.9 |
| C-H | [CH2]C(=O)C1CC(N)CO1 + hydrogen atom ([H]) | 96.4 |
| C-H | CC(=O)[C]1CC(N)CO1 + hydrogen atom ([H]) | 81.9 |
| C-H | CC(=O)C1[CH]C(N)CO1 + hydrogen atom ([H]) | 101.4 |
| C-H | CC(=O)C1C[C](N)CO1 + hydrogen atom ([H]) | 94.2 |
| N-H | CC(=O)C1CC([NH])CO1 + hydrogen atom ([H]) | 101.6 |
| C-H | CC(=O)C1CC(N)[CH]O1 + hydrogen atom ([H]) | 94.9 |

CC(=O)C1COC(C#N)C1

| bond | radicals formed | bond dissociation enthalpy (kcal/mol) |
| --- | --- | --- |
| C-C | methyl radical ([CH3]) + N#CC1CC([C]=O)CO1 | 85.3 |
| C-C | acetyl radical (C[C]=O) + N#CC1C[CH]CO1 | 80.8 |
| C-C | CC(=O)C1C[CH]OC1 + [C]#N | 112.7 |
| C-H | [CH2]C(=O)C1COC(C#N)C1 + hydrogen atom ([H]) | 96.1 |
| C-H | CC(=O)[C]1COC(C#N)C1 + hydrogen atom ([H]) | 89.4 |
| C-H | CC(=O)C1[CH]OC(C#N)C1 + hydrogen atom ([H]) | 94.0 |
| C-H | CC(=O)C1CO[C](C#N)C1 + hydrogen atom ([H]) | 86.0 |
| C-H | CC(=O)C1[CH]C(C#N)OC1 + hydrogen atom ([H]) | 100.1 |

CC(=O)C1COC(C(=O)O)C1

| bond | radicals formed | bond dissociation enthalpy (kcal/mol) |
| --- | --- | --- |
| C-C | methyl radical ([CH3]) + O=[C]C1COC(C(=O)O)C1 | 85.7 |
| C-C | acetyl radical (C[C]=O) + O=C(O)C1C[CH]CO1 | 81.4 |
| C-C | CC(=O)C1C[CH]OC1 + O=[C]O | 86.8 |
| C-O | CC(=O)C1COC([C]=O)C1 + hydroxyl radical ([OH]) | 109.3 |
| C-H | [CH2]C(=O)C1COC(C(=O)O)C1 + hydrogen atom ([H]) | 95.9 |
| C-H | CC(=O)[C]1COC(C(=O)O)C1 + hydrogen atom ([H]) | 89.4 |
| C-H | CC(=O)C1[CH]OC(C(=O)O)C1 + hydrogen atom ([H]) | 94.5 |
| C-H | CC(=O)C1CO[C](C(=O)O)C1 + hydrogen atom ([H]) | 84.8 |
| O-H | CC(=O)C1COC(C([O])=O)C1 + hydrogen atom ([H]) | 110.9 |
| C-H | CC(=O)C1[CH]C(C(=O)O)OC1 + hydrogen atom ([H]) | 97.8 |